Calculated positions (Å), displacements from the relaxed shape (Å), forces (eV/Å, ±0.009) and work on the way back, half of force times distance (eV), distorted molecules. Atoms in the order of the SMILES, hydrogens last

**CC(C)[C@H](CC=O)CS(C)(=O)=O**

atom x y z dx dy dz Fx Fy Fz work
C1 0.16 2.58 -0.77 0.00 0.00 0.00 0.04 -0.01 0.02 0.00
C2 1.00 1.31 -0.65 0.00 0.00 0.00 0.19 0.02 0.14 0.00
C3 1.68 1.01 -1.98 0.00 0.00 0.00 -0.03 -0.01 0.03 0.00
C4 0.20 0.10 -0.14 0.00 0.00 0.00 0.56 1.40 0.33 0.00
C5 -1.02 -0.23 -1.01 0.00 0.00 0.00 2.59 3.09 0.92 0.00
C6 -0.97 -1.63 -1.09 0.30 0.08 0.09 -15.21 5.55 -3.52 2.22
O7 -0.42 -2.56 -1.05 0.00 0.00 0.00 9.92 -10.36 1.46 0.00
C8 -0.18 0.32 1.32 0.00 0.00 0.00 0.05 0.02 0.03 0.00
S9 -0.98 -1.01 2.18 0.00 0.00 0.00 -0.22 -0.04 0.08 0.00
C10 0.18 -2.34 2.14 0.00 0.00 0.00 0.00 0.00 0.02 0.00
O11 -2.14 -1.41 1.43 0.00 0.00 0.00 0.19 0.04 0.02 0.00
O12 -1.14 -0.59 3.54 0.00 0.00 0.00 0.05 0.02 0.01 0.00
H13 -0.28 2.87 0.19 0.00 0.00 0.00 -0.01 0.00 0.00 0.00
H14 -0.65 2.45 -1.48 0.00 0.00 0.00 -0.02 0.00 -0.03 0.00
H15 0.77 3.41 -1.11 0.00 0.00 0.00 -0.02 -0.03 0.00 0.00
H16 1.79 1.49 0.08 0.00 0.00 0.00 0.02 0.03 -0.02 0.00
H17 2.27 0.09 -1.93 0.00 0.00 0.00 0.01 0.01 0.00 0.00
H18 0.95 0.89 -2.79 0.00 0.00 0.00 0.00 0.00 -0.02 0.00
H19 2.35 1.82 -2.26 0.00 0.00 0.00 0.00 0.00 -0.01 0.00
H20 0.88 -0.76 -0.20 0.00 0.00 0.00 0.12 0.09 0.06 0.00
H21 -0.87 0.14 -2.03 0.00 0.00 0.00 0.00 -0.17 0.01 0.00
H22 -1.93 0.23 -0.64 0.00 0.00 0.00 -0.06 -0.81 -0.02 0.00
H23 -2.29 -1.98 -1.48 0.00 0.00 0.00 1.77 1.21 0.49 0.00
H24 0.70 0.58 1.92 0.00 0.00 0.00 0.00 -0.01 -0.01 0.00
H25 -0.91 1.13 1.43 0.00 0.00 0.00 0.01 -0.01 -0.02 0.00
H26 0.35 -2.65 1.12 0.00 0.00 0.00 0.04 -0.03 0.06 0.00
H27 -0.28 -3.14 2.71 0.00 0.00 0.00 0.00 0.01 -0.02 0.00
H28 1.10 -2.02 2.63 0.00 0.00 0.00 0.02 0.00 0.00 0.00

Sum of the work: 2.22 eV. Energy above the relaxed shape: 2.77 eV

**C#CC/C=N/CCC=C**

atom x y z dx dy dz Fx Fy Fz work
C1 3.29 2.14 2.31 -0.01 0.05 0.05 -2.77 -1.76 -4.83 0.15
C2 2.78 1.74 1.29 0.10 0.01 0.00 -0.94 0.43 -0.67 0.04
C3 1.96 1.29 0.09 0.06 0.03 -0.05 1.21 -4.93 5.28 0.17
C4 0.56 0.68 0.57 -0.03 0.01 0.01 4.08 -0.64 0.63 0.06
N5 -0.46 0.99 -0.02 0.03 0.01 0.01 -4.11 0.34 -1.55 0.07
C6 -1.75 0.23 0.40 -0.05 -0.07 0.00 0.90 5.10 -9.18 0.20
C7 -2.14 -0.68 -0.80 0.02 -0.01 -0.11 -3.02 -3.85 8.84 0.50
C8 -1.29 -1.90 -0.81 -0.03 -0.05 0.00 1.36 5.64 -9.84 0.16
C9 -0.53 -2.04 -1.99 -0.03 0.09 -0.11 0.15 -6.28 7.66 0.71
H10 3.81 2.37 3.09 -0.04 -0.05 -0.01 2.57 1.29 4.03 0.10
H11 2.57 0.54 -0.45 0.09 0.03 -0.05 -0.67 0.38 0.12 0.03
H12 1.58 1.97 -0.49 -0.12 -0.11 0.06 -1.12 4.58 -3.54 0.29
H13 0.56 -0.05 1.36 -0.06 0.00 -0.03 0.39 -0.59 0.85 0.02
H14 -1.58 -0.20 1.19 -0.03 0.05 -0.15 1.47 -4.79 8.05 0.75
H15 -2.47 1.00 0.51 0.00 -0.05 -0.06 -0.86 0.75 0.20 0.02
H16 -2.16 -0.13 -1.58 0.05 0.00 0.06 -0.19 3.31 -5.62 0.17
H17 -3.28 -0.98 -0.42 -0.11 0.02 0.02 2.50 0.58 -1.46 0.15
H18 -1.34 -2.48 -0.06 -0.12 0.03 -0.11 0.25 -4.35 5.12 0.36
H19 0.07 -3.07 -1.89 -0.07 -0.07 0.01 -0.98 2.56 -1.05 0.06
H20 -0.61 -1.54 -2.85 -0.10 -0.05 -0.10 -0.21 2.24 -3.04 -0.11

Sum of the work: 3.91 eV. Energy above the relaxed shape: 3.76 eV

**O=C(O)[C@H](NC1CC1)c1ccc(F)cc1**

atom x y z dx dy dz Fx Fy Fz work
O1 -1.64 -0.66 -2.79 -0.17 0.00 -0.01 2.72 -2.69 2.84 0.25
C2 -0.94 -1.35 -1.97 -0.07 -0.03 0.00 -1.86 3.56 -0.38 -0.01
O3 -0.35 -2.52 -2.29 -0.01 0.00 -0.05 0.23 1.39 5.90 0.15
C4 -0.60 -0.82 -0.45 -0.01 0.06 0.10 1.23 -5.30 -2.05 0.27
N5 -1.69 -0.04 0.00 0.01 0.03 0.10 0.86 -5.42 -5.02 0.33
C6 -1.56 0.46 1.17 -0.07 -0.07 -0.02 1.92 4.55 6.98 0.30
C7 -2.83 0.69 1.92 -0.11 -0.15 -0.07 7.37 6.91 5.80 1.13
C8 -1.95 -0.28 2.48 -0.11 0.05 0.11 2.53 -1.04 -1.05 0.22
C9 0.86 -0.16 -0.51 0.09 0.04 0.01 -4.73 -3.20 1.79 0.27
C10 1.78 -0.75 0.32 0.02 -0.10 -0.03 1.71 4.02 -1.85 0.16
C11 2.97 -0.10 0.47 -0.02 -0.10 0.05 -1.27 5.04 -4.07 0.34
C12 3.11 1.17 -0.32 -0.10 0.07 0.07 1.49 -1.95 0.58 0.12
F13 4.41 1.78 -0.22 0.02 0.05 0.10 -2.65 -0.93 -0.37 0.07
C14 2.14 1.59 -1.26 -0.10 0.02 0.00 5.27 2.97 0.69 0.23
C15 0.98 0.96 -1.22 -0.04 0.05 0.10 -0.19 -0.71 -0.91 0.06
H16 -0.44 -2.54 -3.16 0.08 0.15 0.02 -0.60 -0.77 -6.20 0.14
H17 -0.60 -1.93 0.06 -0.07 -0.16 -0.02 0.45 2.91 -0.57 0.24
H18 -1.80 0.49 -0.78 0.12 -0.14 0.02 -1.62 2.80 -1.93 0.31
H19 -0.65 1.23 1.37 0.00 0.04 0.06 -2.12 -1.51 -0.34 0.04
H20 -2.53 1.69 2.59 0.17 -0.02 -0.02 -2.30 -2.05 -2.01 0.15
H21 -3.65 0.53 1.47 0.01 -0.07 -0.06 -5.81 -1.09 -2.59 -0.09
H22 -2.19 -1.27 2.34 0.03 0.04 0.18 -0.46 -2.13 -0.26 0.07
H23 -1.14 -0.15 3.21 0.09 0.09 -0.05 -1.04 0.46 0.29 0.03
H24 1.61 -1.49 0.95 0.03 0.02 -0.03 -1.30 -3.90 2.37 0.09
H25 3.79 -0.39 0.97 0.02 -0.06 -0.12 2.64 -1.15 2.12 0.07
H26 2.41 2.44 -1.99 -0.05 0.01 -0.11 -0.58 -1.29 1.31 0.06
H27 0.31 1.20 -1.97 0.05 -0.06 0.04 -1.91 0.52 -1.05 0.08

Sum of the work: 5.10 eV. Energy above the relaxed shape: 5.11 eV

**C#C/C=C/C=C\C=C\C(N)=O**

atom x y z dx dy dz Fx Fy Fz work
C1 -3.51 -2.46 2.97 0.03 0.05 0.02 -7.41 -3.08 0.57 0.18
C2 -2.43 -2.08 2.89 0.00 -0.03 0.03 5.80 2.34 -0.59 0.04
C3 -1.13 -1.54 2.83 -0.02 -0.02 0.04 1.30 1.07 -2.05 0.06
C4 -0.61 -0.86 1.70 0.02 0.04 0.01 -3.33 -1.74 1.57 0.06
C5 0.64 -0.29 1.66 -0.08 0.08 0.01 4.05 0.00 0.31 0.16
C6 1.32 0.27 0.61 0.02 0.01 0.01 -2.24 0.60 -1.00 0.02
C7 0.67 0.57 -0.69 0.00 0.05 -0.02 -0.12 -1.66 3.02 0.07
C8 1.27 1.13 -1.69 -0.02 -0.01 -0.01 3.38 1.78 -1.75 0.03
C9 0.58 1.35 -3.00 0.00 -0.03 -0.04 -2.17 -0.80 0.51 0.00
N10 1.36 1.99 -3.91 0.04 -0.02 0.00 -8.17 -2.75 -1.77 0.14
O11 -0.62 0.99 -3.20 -0.05 -0.03 -0.04 3.31 1.11 0.23 0.10
H12 -4.52 -2.93 3.05 0.00 -0.01 0.02 1.40 0.76 -0.11 0.00
H13 -0.48 -1.71 3.67 0.01 -0.08 0.01 0.05 0.19 0.06 0.01
H14 -1.23 -0.76 0.82 0.03 0.04 0.00 -0.27 -0.05 0.15 0.01
H15 1.30 -0.52 2.51 -0.01 -0.01 -0.04 -0.54 0.41 -0.05 0.00
H16 2.31 0.67 0.74 -0.01 0.07 0.03 0.56 -0.08 0.20 0.00
H17 -0.32 0.23 -0.85 0.04 0.03 -0.01 -0.80 -0.14 -0.02 0.02
H18 2.38 1.48 -1.55 0.07 0.00 0.03 -2.17 -0.57 -0.53 0.08
H19 0.86 2.28 -4.72 -0.01 0.04 0.06 0.25 0.10 -0.34 0.01
H20 2.18 2.29 -3.75 -0.05 -0.07 -0.03 7.12 2.54 1.59 0.29

Sum of the work: 1.30 eV. Energy above the relaxed shape: 1.28 eV

**COOCCc1ccccc1**

atom x y z dx dy dz Fx Fy Fz work
C1 3.18 2.61 0.20 0.02 0.02 0.00 -0.80 -2.12 -0.17 0.03
O2 1.87 2.50 0.80 -0.02 -0.03 -0.01 0.83 0.45 -0.48 0.01
O3 0.93 2.62 -0.32 -0.01 -0.03 -0.03 1.19 1.14 0.10 0.02
C4 0.01 1.63 -0.11 0.01 0.02 -0.02 0.04 -1.27 0.89 0.02
C5 0.60 0.24 -0.36 0.02 0.01 0.02 -1.62 -0.23 -0.56 0.02
C6 -0.49 -0.81 -0.17 -0.01 0.02 0.01 -0.03 -0.69 -1.24 0.01
C7 -0.71 -1.44 1.05 -0.02 -0.05 -0.03 1.64 1.95 2.00 0.10
C8 -1.71 -2.34 1.27 -0.01 -0.01 0.00 -0.26 -0.65 -0.20 0.00
C9 -2.52 -2.75 0.20 -0.01 -0.03 -0.01 0.37 0.91 0.93 0.02
C10 -2.35 -2.12 -1.01 -0.05 0.05 0.04 0.05 -0.94 -2.09 0.07
C11 -1.31 -1.24 -1.27 -0.02 -0.01 -0.03 0.33 0.29 3.30 0.05
H12 3.33 1.73 -0.48 0.00 -0.01 -0.01 -0.02 0.84 0.68 0.01
H13 3.30 3.50 -0.36 0.02 -0.02 0.00 -0.12 1.03 -0.46 0.01
H14 3.89 2.58 1.02 0.02 0.01 0.00 0.03 -0.05 0.25 0.00
H15 -0.78 1.86 -0.77 0.02 0.01 0.01 -0.82 0.06 -0.79 0.01
H16 -0.38 1.67 0.91 0.01 0.01 -0.02 -0.05 0.05 0.12 0.00
H17 0.93 0.20 -1.40 -0.02 -0.01 0.00 0.24 -0.01 0.12 0.00
H18 1.42 0.09 0.32 0.01 0.04 0.03 0.45 -0.19 0.26 0.00
H19 -0.08 -1.06 1.94 -0.02 0.03 0.04 -0.98 -0.82 -1.51 0.03
H20 -1.84 -2.76 2.25 0.01 0.00 0.00 -0.07 -0.12 0.07 0.00
H21 -3.29 -3.44 0.39 0.00 0.01 0.03 -0.64 -0.62 -0.11 0.00
H22 -2.92 -2.48 -1.88 0.00 -0.01 0.00 0.09 0.39 0.65 0.00
H23 -1.16 -0.79 -2.19 -0.02 0.01 0.03 0.15 0.59 -1.76 0.02

Sum of the work: 0.45 eV. Energy above the relaxed shape: 0.45 eV